Calculated conformers (isolated molecules, atoms numbered as in the SMILES, hydrogens last, from a machine-learned potential, ±0.004 eV):

**N[C@H](C[SiH3])[C@@H]1CO1**

conformer	shape	relative energy (eV)
1	H8-N1-C2-C3 178°; N1-C2-C3-Si4 -41°; N1-C2-C5-C6 26°	0.000
2	H8-N1-C2-C3 176°; N1-C2-C3-Si4 69°; N1-C2-C5-C6 29°	0.016
3	H8-N1-C2-C3 60°; N1-C2-C3-Si4 52°; N1-C2-C5-C6 -94°	0.021
4	H8-N1-C2-C3 179°; N1-C2-C3-Si4 178°; N1-C2-C5-C6 30°	0.032
5	H8-N1-C2-C3 -176°; N1-C2-C3-Si4 -44°; N1-C2-C5-C6 -98°	0.044

**C#C[C@H]1CC[C@@H](OC(C)=O)C[C@@H]1CC**

conformer	shape	relative energy (eV)
1	C5-C6-O7-C8 -159°; C6-O7-C8-C9 -179°; C11-C12-C13-C14 62°; C2 on C3 equatorial; O7 on C6 axial; C13 on C12 equatorial	0.000
2	C5-C6-O7-C8 -81°; C6-O7-C8-C9 179°; C11-C12-C13-C14 62°; C2 on C3 equatorial; O7 on C6 axial; C13 on C12 equatorial	0.003
3	C5-C6-O7-C8 -81°; C6-O7-C8-C9 179°; C11-C12-C13-C14 -68°; C2 on C3 equatorial; O7 on C6 axial; C13 on C12 equatorial	0.017
4	C5-C6-O7-C8 -82°; C6-O7-C8-C9 179°; C11-C12-C13-C14 61°; C2 on C3 axial; O7 on C6 equatorial; C13 on C12 axial	0.054
5	C5-C6-O7-C8 -157°; C6-O7-C8-C9 -179°; C11-C12-C13-C14 170°; C2 on C3 axial; O7 on C6 equatorial; C13 on C12 axial	0.056

**CC(=O)N(O)c1onnc1O**

conformer	shape	relative energy (eV)
1	C1-C2-N4-O5 13°; C2-N4-O5-H15 -118°; C2-N4-C6-O7 157°; N9-C10-O11-H16 -154°; hydrogen bond O11-H···O3 1.80 Å	0.000
2	C1-C2-N4-O5 180°; C2-N4-O5-H15 0°; C2-N4-C6-O7 0°; N9-C10-O11-H16 179°; hydrogen bond O5-H···O3 1.83 Å; hydrogen bond O11-H···O5 2.09 Å	0.091
3	C1-C2-N4-O5 -172°; C2-N4-O5-H15 -4°; C2-N4-C6-O7 -69°; N9-C10-O11-H16 -3°; hydrogen bond O5-H···O3 1.91 Å	0.118
4	C1-C2-N4-O5 -180°; C2-N4-O5-H15 0°; C2-N4-C6-O7 1°; N9-C10-O11-H16 0°; hydrogen bond O5-H···O3 1.85 Å	0.192
5	C1-C2-N4-O5 -180°; C2-N4-O5-H15 0°; C2-N4-C6-O7 -180°; N9-C10-O11-H16 1°; hydrogen bond O5-H···O3 1.82 Å	0.293

**C[C@H](c1ccccc1)c1c(C#N)nnc(F)c1CBr**

conformer	shape	relative energy (eV)
1	C1-C2-C3-C4 -177°; C1-C2-C9-C10 -105°; C15-C17-C18-Br19 79°	0.000
2	C1-C2-C3-C4 175°; C1-C2-C9-C10 -102°; C15-C17-C18-Br19 -77°	0.018
3	C1-C2-C3-C4 -4°; C1-C2-C9-C10 66°; C15-C17-C18-Br19 -102°	0.030
4	C1-C2-C3-C4 -79°; C1-C2-C9-C10 31°; C15-C17-C18-Br19 -96°	0.063
5	C1-C2-C3-C4 -75°; C1-C2-C9-C10 -148°; C15-C17-C18-Br19 81°	0.132